Conformers of COCC[C@@H](CC=O)c1ccc(Cl)cc1, computed (gas phase, atoms numbered as in the SMILES, hydrogens last, from a machine-learned potential, ±0.4 kJ/mol)

| conformer | shape | energy above the lowest (kJ/mol) |
| --- | --- | --- |
| 1 | C1-O2-C3-C4 177°; O2-C3-C4-C5 -59°; C3-C4-C5-C6 179°; C4-C5-C6-C7 -167°; C5-C6-C7-O8 9° | 0.00 |
| 2 | C1-O2-C3-C4 178°; O2-C3-C4-C5 -58°; C3-C4-C5-C6 178°; C4-C5-C6-C7 -64°; C5-C6-C7-O8 126° | 1.38 |
| 3 | C1-O2-C3-C4 -179°; O2-C3-C4-C5 62°; C3-C4-C5-C6 -79°; C4-C5-C6-C7 -73°; C5-C6-C7-O8 -4° | 2.32 |
| 4 | C1-O2-C3-C4 -179°; O2-C3-C4-C5 -177°; C3-C4-C5-C6 177°; C4-C5-C6-C7 -164°; C5-C6-C7-O8 11° | 3.77 |